## Effects of one substituent (calculated, isolated molecules, 298.15 K, from a machine-learned potential, ±2 kJ/mol)

### Bond dissociation enthalpy

| substituent | molecule | product | bond dissociation enthalpy (kJ/mol) |
| --- | --- | --- | --- |
| cyclopropyl | CN(C)c1cccc(CC2CC2)c1 | CN(C)c1c[c]ccc1 + [CH2]C1CC1 | 415 |
| carbamoyl | CN(C)c1cccc(CC(N)=O)c1 | CN(C)c1c[c]ccc1 + [CH2]C(N)=O | 420 |
| ethyl | CCCc1cccc(N(C)C)c1 | [CH2]CC + CN(C)c1c[c]ccc1 | 428 |
| chloromethyl | CN(C)c1cccc(CCCl)c1 | CN(C)c1c[c]ccc1 + [CH2]CCl | 429 |
| H | Cc1cccc(N(C)C)c1 | [CH3] + CN(C)c1c[c]ccc1 | 429 |
| allyl | C=CCCc1cccc(N(C)C)c1 | [CH2]CC=C + CN(C)c1c[c]ccc1 | 429 |
| propargyl | C#CCCc1cccc(N(C)C)c1 | C#CC[CH2] + CN(C)c1c[c]ccc1 | 433 |

### Hydrogenation of the C=N bond with [H][H]

| substituent | molecule | product | reaction enthalpy (kJ/mol) |
| --- | --- | --- | --- |
| methylsulfonyl | C=CC(OC(C)=N)S(C)(=O)=O | C=CC(OC(C)N)S(C)(=O)=O | -72 |
| fluoro | C=CC(F)OC(C)=N | C=CC(F)OC(C)N | -71 |
| chloro | C=CC(Cl)OC(C)=N | C=CC(Cl)OC(C)N | -68 |
| trifluoromethoxy | C=CC(OC(C)=N)OC(F)(F)F | C=CC(OC(C)N)OC(F)(F)F | -67 |
| carboxymethyl | C=CC(CC(=O)O)OC(C)=N | C=CC(CC(=O)O)OC(C)N | -63 |
| phenoxy | C=CC(OC(C)=N)Oc1ccccc1 | C=CC(Oc1ccccc1)OC(C)N | -63 |
| acetamido | C=CC(NC(C)=O)OC(C)=N | C=CC(NC(C)=O)OC(C)N | -62 |
| tert-butyl | C=CC(OC(C)=N)C(C)(C)C | C=CC(OC(C)N)C(C)(C)C | -61 |
| difluoromethyl | C=CC(OC(C)=N)C(F)F | C=CC(OC(C)N)C(F)F | -60 |
| cyano | C=CC(C#N)OC(C)=N | C=CC(C#N)OC(C)N | -60 |
| carbamoyl | C=CC(OC(C)=N)C(N)=O | C=CC(OC(C)N)C(N)=O | -60 |
| 2-oxopropyl | C=CC(CC(C)=O)OC(C)=N | C=CC(CC(C)=O)OC(C)N | -60 |
| ethynyl | C#CC(C=C)OC(C)=N | C#CC(C=C)OC(C)N | -59 |
| trimethylsilyl | C=CC(OC(C)=N)[Si](C)(C)C | C=CC(OC(C)N)[Si](C)(C)C | -59 |
| chloromethyl | C=CC(CCl)OC(C)=N | C=CC(CCl)OC(C)N | -58 |
| aminomethyl | C=CC(CN)OC(C)=N | C=CC(CN)OC(C)N | -58 |
| propargyl | C#CCC(C=C)OC(C)=N | C#CCC(C=C)OC(C)N | -58 |
| cyclobutyl | C=CC(OC(C)=N)C1CCC1 | C=CC(OC(C)N)C1CCC1 | -57 |
| 4-chlorophenyl | C=CC(OC(C)=N)c1ccc(Cl)cc1 | C=CC(OC(C)N)c1ccc(Cl)cc1 | -57 |
| phenyl | C=CC(OC(C)=N)c1ccccc1 | C=CC(OC(C)N)c1ccccc1 | -57 |
| vinyl | C=CC(C=C)OC(C)=N | C=CC(C=C)OC(C)N | -57 |
| 2-thienyl | C=CC(OC(C)=N)c1cccs1 | C=CC(OC(C)N)c1cccs1 | -57 |
| ethyl | C=CC(CC)OC(C)=N | C=CC(CC)OC(C)N | -56 |
| dimethylamino | C=CC(OC(C)=N)N(C)C | C=CC(OC(C)N)N(C)C | -56 |
| cyclopropyl | C=CC(OC(C)=N)C1CC1 | C=CC(OC(C)N)C1CC1 | -56 |
| benzyl | C=CC(Cc1ccccc1)OC(C)=N | C=CC(Cc1ccccc1)OC(C)N | -56 |
| silyl | C=CC([SiH3])OC(C)=N | C=CC([SiH3])OC(C)N | -55 |
| 2-furyl | C=CC(OC(C)=N)c1ccco1 | C=CC(OC(C)N)c1ccco1 | -55 |
| isopropenyl | C=CC(OC(C)=N)C(=C)C | C=CC(OC(C)N)C(=C)C | -55 |
| dimethylphosphino | C=CC(OC(C)=N)P(C)C | C=CC(OC(C)N)P(C)C | -55 |
| 4-pyridyl | C=CC(OC(C)=N)c1ccncc1 | C=CC(OC(C)N)c1ccncc1 | -55 |
| methyl | C=CC(C)OC(C)=N | C=CC(C)OC(C)N | -55 |
| 4-(trifluoromethyl)phenyl | C=CC(OC(C)=N)c1ccc(C(F)(F)F)cc1 | C=CC(OC(C)N)c1ccc(C(F)(F)F)cc1 | -55 |
| methoxycarbonyl | C=CC(OC(C)=N)C(=O)OC | C=CC(OC(C)N)C(=O)OC | -55 |
| 4-aminophenyl | C=CC(OC(C)=N)c1ccc(N)cc1 | C=CC(OC(C)N)c1ccc(N)cc1 | -55 |
| allyl | C=CCC(C=C)OC(C)=N | C=CCC(C=C)OC(C)N | -55 |
| acetyl | C=CC(OC(C)=N)C(C)=O | C=CC(OC(C)N)C(C)=O | -54 |
| dihydroxyboryl | C=CC(OC(C)=N)B(O)O | C=CC(OC(C)N)B(O)O | -53 |
| 4-fluorophenyl | C=CC(OC(C)=N)c1ccc(F)cc1 | C=CC(OC(C)N)c1ccc(F)cc1 | -52 |
| 2-hydroxyethyl | C=CC(CCO)OC(C)=N | C=CC(CCO)OC(C)N | -45 |

### Proton affinity

| substituent | molecule | product | proton affinity (kJ/mol) |
| --- | --- | --- | --- |
| nitro | N#Cc1ccc([N+](=O)[O-])nn1 | N#Cc1ccc([N+](=O)[O-])n[nH+]1 | 802 |
| cyano | N#Cc1ccc(C#N)nn1 | N#Cc1ccc(C#N)[nH+]n1 | 807 |
| trifluoromethyl | N#Cc1ccc(C(F)(F)F)nn1 | N#Cc1ccc(C(F)(F)F)n[nH+]1 | 820 |
| methylsulfonyl | CS(=O)(=O)c1ccc(C#N)nn1 | CS(=O)(=O)c1ccc(C#N)[nH+]n1 | 825 |
| fluoro | N#Cc1ccc(F)nn1 | N#Cc1ccc(F)n[nH+]1 | 828 |
| carboxy | N#Cc1ccc(C(=O)O)nn1 | N#Cc1ccc(C(=O)O)n[nH+]1 | 831 |
| formyl | N#Cc1ccc(C=O)nn1 | N#Cc1ccc(C=O)n[nH+]1 | 832 |
| chloro | N#Cc1ccc(Cl)nn1 | N#Cc1ccc(Cl)n[nH+]1 | 838 |
| carbamoyl | N#Cc1ccc(C(N)=O)nn1 | N#Cc1ccc(C(N)=O)n[nH+]1 | 841 |
| bromo | N#Cc1ccc(Br)nn1 | N#Cc1ccc(Br)n[nH+]1 | 842 |
| acetyl | CC(=O)c1ccc(C#N)nn1 | CC(=O)c1ccc(C#N)[nH+]n1 | 845 |
| methoxycarbonyl | COC(=O)c1ccc(C#N)nn1 | COC(=O)c1ccc(C#N)[nH+]n1 | 854 |
| hydroxy | N#Cc1ccc(O)nn1 | N#Cc1ccc(O)n[nH+]1 | 855 |
| H | N#Cc1cccnn1 | N#Cc1cccn[nH+]1 | 855 |
| ethynyl | C#Cc1ccc(C#N)nn1 | C#Cc1ccc(C#N)[nH+]n1 | 857 |
| mercapto | N#Cc1ccc(S)nn1 | N#Cc1ccc(S)n[nH+]1 | 860 |
| acetoxy | CC(=O)Oc1ccc(C#N)nn1 | CC(=O)Oc1ccc(C#N)[nH+]n1 | 865 |
| hydroxymethyl | N#Cc1ccc(CO)nn1 | N#Cc1ccc(CO)n[nH+]1 | 872 |
| methyl | Cc1ccc(C#N)nn1 | Cc1ccc(C#N)[nH+]n1 | 873 |
| vinyl | C=Cc1ccc(C#N)nn1 | C=Cc1ccc(C#N)[nH+]n1 | 874 |
| methoxy | COc1ccc(C#N)nn1 | COc1ccc(C#N)[nH+]n1 | 874 |
| acetamido | CC(=O)Nc1ccc(C#N)nn1 | CC(=O)Nc1ccc(C#N)[nH+]n1 | 876 |
| ethyl | CCc1ccc(C#N)nn1 | CCc1ccc(C#N)[nH+]n1 | 877 |
| methylthio | CSc1ccc(C#N)nn1 | CSc1ccc(C#N)[nH+]n1 | 878 |
| isopropyl | CC(C)c1ccc(C#N)nn1 | CC(C)c1ccc(C#N)[nH+]n1 | 881 |
| aminomethyl | N#Cc1ccc(CN)nn1 | N#Cc1ccc(CN)n[nH+]1 | 883 |
| cyclopropyl | N#Cc1ccc(C2CC2)nn1 | N#Cc1ccc(C2CC2)n[nH+]1 | 884 |
| tert-butyl | CC(C)(C)c1ccc(C#N)nn1 | CC(C)(C)c1ccc(C#N)[nH+]n1 | 884 |
| benzyl | N#Cc1ccc(Cc2ccccc2)nn1 | N#Cc1ccc(Cc2ccccc2)n[nH+]1 | 884 |
| phenyl | N#Cc1ccc(-c2ccccc2)nn1 | N#Cc1ccc(-c2ccccc2)n[nH+]1 | 885 |
| amino | N#Cc1ccc(N)nn1 | N#Cc1ccc(N)n[nH+]1 | 891 |
| dimethylamino | CN(C)c1ccc(C#N)nn1 | CN(C)c1ccc(C#N)[nH+]n1 | 916 |